## Electron affinities of radicals, computed (gas phase, 298.15 K, ±2 kJ/mol)

radical	anion	electron affinity (kJ/mol)
C=CCOC(=O)[CH]CC	C=CCOC(=O)[CH-]CC	160.8
C=CCOC(=O)[CH]C(C)C	C=CCOC(=O)[CH-]C(C)C	165.5
C=CCOC(=O)[CH]C1CCC1	C=CCOC(=O)[CH-]C1CCC1	168.7
C=CCOC(=O)[CH]C#CC	C=CCOC(=O)[CH-]C#CC	182.4
C=CCOC(=O)C[CH]C(=O)O	C=CCOC(=O)C[CH-]C(=O)O	194.5
C=CCOC(=O)C[CH]C(C)=O	C=CCOC(=O)C[CH-]C(C)=O	195.1
C=CCOC(=O)CCC[O]	C=CCOC(=O)CCC[O-]	198.0
C=CCOC(=O)[CH]C1CO1	C=CCOC(=O)[CH-]C1CO1	198.4
[CH2]C(=O)CCC(=O)OCC=C	C=CCOC(=O)CCC([CH2-])=O	200.4
C=CCOC(=O)[CH]CCO	C=CCOC(=O)[CH-]CCO	201.3
C=CCOC(=O)[CH]Br	C=CCOC(=O)[CH-]Br	201.9
C=CCOC(=O)[CH]CC(C)=O	C=CCOC(=O)[CH-]CC(C)=O	206.3
C=CCOC(=O)[CH]B(O)O	C=CCOC(=O)[CH-]B(O)O	242.6
C=CCOC(=O)[CH]CC(=O)O	C=CCOC(=O)[CH-]CC(=O)O	251.4
C=CCOC(=O)[CH]C(F)(F)F	C=CCOC(=O)[CH-]C(F)(F)F	269.0
C=CCOC(=O)[CH]C#N	C=CCOC(=O)[CH-]C#N	276.8
C=CCOC(=O)CB([O])O	C=CCOC(=O)CB([O-])O	312.0
C=CCOC(=O)CCC([O])=O	C=CCOC(=O)CCC(=O)[O-]	350.8